# Vibrations (computed, gas phase, harmonic)

## OCOCOCc1ccncc1, C8H11NO3

Vibrational wavenumbers, cm⁻¹: 24, 34, 72, 105, 134, 190, 272, 294, 334, 383, 425, 463, 519, 531, 605, 674, 678, 758, 818, 874, 892, 947, 974, 987, 1005, 1008, 1010, 1046, 1092, 1094, 1109, 1110, 1142, 1194, 1239, 1240, 1259, 1281, 1302, 1343, 1371, 1410, 1418, 1441, 1446, 1459, 1512, 1525, 1529, 1534, 1615, 1653, 3004, 3021, 3036, 3093, 3098, 3153, 3174, 3175, 3192, 3195, 3798
Zero-point energy: 5.165 eV
Entropy at 298.15 K (vibrations below 60 cm^-1 counted as 60): 439.4 J/(mol K)
Rotational constants (GHz): 2.126, 0.505, 0.434

## SCOCOCc1ccncc1, C8H11NO2S

Vibrational wavenumbers, cm⁻¹: 9, 32, 36, 61, 134, 172, 234, 281, 293, 361, 382, 425, 473, 491, 610, 622, 677, 700, 751, 807, 815, 852, 891, 943, 958, 982, 1006, 1007, 1013, 1064, 1082, 1090, 1107, 1141, 1198, 1235, 1250, 1256, 1294, 1309, 1342, 1353, 1364, 1401, 1435, 1447, 1485, 1503, 1523, 1531, 1614, 1650, 2710, 3050, 3059, 3070, 3109, 3122, 3157, 3171, 3176, 3192, 3200
Zero-point energy: 5.003 eV
Entropy at 298.15 K (vibrations below 60 cm^-1 counted as 60): 457.1 J/(mol K)
Rotational constants (GHz): 2.525, 0.312, 0.304

## c1cc(COCOCC2CCC2)ccn1, C12H17NO2

Vibrational wavenumbers, cm⁻¹: 32, 41, 48, 58, 82, 123, 134, 180, 219, 264, 293, 366, 384, 392, 400, 450, 491, 582, 626, 660, 676, 747, 774, 801, 804, 849, 890, 906, 921, 940, 953, 972, 978, 981, 995, 1004, 1008, 1018, 1079, 1089, 1106, 1108, 1141, 1160, 1185, 1197, 1211, 1235, 1237, 1249, 1258, 1261, 1262, 1274, 1284, 1301, 1306, 1338, 1361, 1374, 1403, 1430, 1443, 1447, 1482, 1490, 1492, 1513, 1517, 1521, 1531, 1612, 1649, 2990, 3022, 3026, 3048, 3054, 3057, 3070, 3075, 3086, 3088, 3114, 3120, 3134, 3169, 3171, 3190, 3196
Zero-point energy: 7.513 eV
Entropy at 298.15 K (vibrations below 60 cm^-1 counted as 60): 500.2 J/(mol K)
Rotational constants (GHz): 0.723, 0.530, 0.367